Conformers of C[Si](C)(COC[C@@H]1CCCNCNC1)n1nnc2cc(O)ccc21, calculated (gas phase, atoms numbered as in the SMILES, hydrogens last, ±0.004 eV)

conformer	shape	ΔE (eV)
1	C1-Si2-C4-O5 70°; Si2-C4-O5-C6 -174°; C4-O5-C6-C7 -163°; O5-C6-C7-C8 72°; C1-Si2-N15-N16 172°	0.000
2	C1-Si2-C4-O5 49°; Si2-C4-O5-C6 171°; C4-O5-C6-C7 72°; O5-C6-C7-C8 -176°; C1-Si2-N15-N16 123°	0.069
3	C1-Si2-C4-O5 46°; Si2-C4-O5-C6 179°; C4-O5-C6-C7 73°; O5-C6-C7-C8 -179°; C1-Si2-N15-N16 113°	0.071
4	C1-Si2-C4-O5 -68°; Si2-C4-O5-C6 -177°; C4-O5-C6-C7 179°; O5-C6-C7-C8 -60°; C1-Si2-N15-N16 -3°	0.098
5	C1-Si2-C4-O5 63°; Si2-C4-O5-C6 180°; C4-O5-C6-C7 180°; O5-C6-C7-C8 -58°; C1-Si2-N15-N16 180°	0.109